Heats of reaction (calculated, gas phase, 298.15 K, ±3 kJ/mol)

reaction: heat of reaction (kJ/mol)
O=C(O)c1cc(Cc2ccccc2)no1 + ClCl ⇌ O=C(O)c1cc(Cc2ccc(Cl)cc2)no1 + Cl: -122
O=C(O)c1cc(O)on1 + CN ⇌ CNC(=O)c1cc(O)on1 + O: -47
O=C(O)c1cc(S)no1 + C ⇌ Cc1cc(S)no1 + O=CO: 7
O=C(O)c1ccno1 + CN ⇌ CNC(=O)c1ccno1 + O: -45
O=Cc1cc(Br)no1 + [H][H] ⇌ OCc1cc(Br)no1: -77
O=Cc1cc(C(=O)O)on1 + O ⇌ O=C(O)c1cc(C(O)O)no1: -25